## Calculated isomers (gas phase, 298.15 K)

### C7H15OPS3 (±0.9 kJ/mol)

isomer,relative enthalpy (kJ/mol)
CP(C)CS[C@@H]1S[C@@H](O)C[C@H]1S,5.5
CP(C)CS[C@@H]1S[C@H](O)C[C@@H]1S,5.3
CP(C)CS[C@@H]1S[C@H](O)C[C@H]1S,0.0
CP(C)CS[C@@H]1S[C@@H](O)C[C@@H]1S,1.2

### C14H15FS (±3 kJ/mol)

isomer,relative enthalpy (kJ/mol)
C=C[C@@H](S/C=C\C1CC1)c1ccc(F)cc1,22.2
C=CC/C=C/S[C@@H](C=C)c1ccc(F)cc1,0.0